Effects of one substituent, computed (isolated molecules, 298.15 K, ±2 kJ/mol)

Bond dissociation enthalpy

substituent,molecule,product,bond dissociation enthalpy (kJ/mol)
dimethylamino,CN(C)c1cnccc1[N+](=O)[O-],CN(C)c1[c]nccc1[N+](=O)[O-] + [H],438.5
tert-butyl,CC(C)(C)c1cnccc1[N+](=O)[O-],CC(C)(C)c1[c]nccc1[N+](=O)[O-] + [H],440.2
methoxy,COc1cnccc1[N+](=O)[O-],COc1[c]nccc1[N+](=O)[O-] + [H],442.1
amino,Nc1cnccc1[N+](=O)[O-],Nc1[c]nccc1[N+](=O)[O-] + [H],444.5
isopropyl,CC(C)c1cnccc1[N+](=O)[O-],CC(C)c1[c]nccc1[N+](=O)[O-] + [H],445.0
cyclopropyl,O=[N+]([O-])c1ccncc1C1CC1,O=[N+]([O-])c1ccn[c]c1C1CC1 + [H],446.5
vinyl,C=Cc1cnccc1[N+](=O)[O-],C=Cc1[c]nccc1[N+](=O)[O-] + [H],447.1
carbamoyl,NC(=O)c1cnccc1[N+](=O)[O-],NC(=O)c1[c]nccc1[N+](=O)[O-] + [H],449.8
acetamido,CC(=O)Nc1cnccc1[N+](=O)[O-],CC(=O)Nc1[c]nccc1[N+](=O)[O-] + [H],449.9
ethyl,CCc1cnccc1[N+](=O)[O-],CCc1[c]nccc1[N+](=O)[O-] + [H],450.1
aminomethyl,NCc1cnccc1[N+](=O)[O-],NCc1[c]nccc1[N+](=O)[O-] + [H],450.7
methyl,Cc1cnccc1[N+](=O)[O-],Cc1[c]nccc1[N+](=O)[O-] + [H],451.1
phenyl,O=[N+]([O-])c1ccncc1-c1ccccc1,O=[N+]([O-])c1ccn[c]c1-c1ccccc1 + [H],451.3
benzyl,O=[N+]([O-])c1ccncc1Cc1ccccc1,O=[N+]([O-])c1ccn[c]c1Cc1ccccc1 + [H],451.4
acetyl,CC(=O)c1cnccc1[N+](=O)[O-],CC(=O)c1[c]nccc1[N+](=O)[O-] + [H],451.5
mercapto,O=[N+]([O-])c1ccncc1S,O=[N+]([O-])c1ccn[c]c1S + [H],451.5
hydroxymethyl,O=[N+]([O-])c1ccncc1CO,O=[N+]([O-])c1ccn[c]c1CO + [H],453.4
H,O=[N+]([O-])c1ccncc1,O=[N+]([O-])c1c[c]ncc1 + [H],453.8
hydroxy,O=[N+]([O-])c1ccncc1O,O=[N+]([O-])c1ccn[c]c1O + [H],453.9
fluoro,O=[N+]([O-])c1ccncc1F,O=[N+]([O-])c1ccn[c]c1F + [H],455.0
acetoxy,CC(=O)Oc1cnccc1[N+](=O)[O-],CC(=O)Oc1[c]nccc1[N+](=O)[O-] + [H],455.4
methylthio,CSc1cnccc1[N+](=O)[O-],CSc1[c]nccc1[N+](=O)[O-] + [H],455.6
trifluoromethyl,O=[N+]([O-])c1ccncc1C(F)(F)F,O=[N+]([O-])c1ccn[c]c1C(F)(F)F + [H],455.9
bromo,O=[N+]([O-])c1ccncc1Br,O=[N+]([O-])c1ccn[c]c1Br + [H],456.1
chloro,O=[N+]([O-])c1ccncc1Cl,O=[N+]([O-])c1ccn[c]c1Cl + [H],456.4
ethynyl,C#Cc1cnccc1[N+](=O)[O-],C#Cc1[c]nccc1[N+](=O)[O-] + [H],456.6
carboxy,O=C(O)c1cnccc1[N+](=O)[O-],O=C(O)c1[c]nccc1[N+](=O)[O-] + [H],457.8
methoxycarbonyl,COC(=O)c1cnccc1[N+](=O)[O-],COC(=O)c1[c]nccc1[N+](=O)[O-] + [H],458.1
cyano,N#Cc1cnccc1[N+](=O)[O-],N#Cc1[c]nccc1[N+](=O)[O-] + [H],459.4
formyl,O=Cc1cnccc1[N+](=O)[O-],O=Cc1[c]nccc1[N+](=O)[O-] + [H],459.8
methylsulfonyl,CS(=O)(=O)c1cnccc1[N+](=O)[O-],CS(=O)(=O)c1[c]nccc1[N+](=O)[O-] + [H],460.0
nitro,O=[N+]([O-])c1ccncc1[N+](=O)[O-],O=[N+]([O-])c1[c]nccc1[N+](=O)[O-] + [H],460.3

substituent,molecule,product,bond dissociation enthalpy (kJ/mol)
silyl,CC(C)NC([SiH3])C(=O)O,CC(C)[N]C([SiH3])C(=O)O + [H],386.0
H,CC(C)NCC(=O)O,CC(C)[N]CC(=O)O + [H],399.9
propargyl,C#CCC(NC(C)C)C(=O)O,C#CCC([N]C(C)C)C(=O)O + [H],404.8
cyano,CC(C)NC(C#N)C(=O)O,CC(C)[N]C(C#N)C(=O)O + [H],411.2
aminomethyl,CC(C)NC(CN)C(=O)O,CC(C)[N]C(CN)C(=O)O + [H],411.3
difluoromethyl,CC(C)NC(C(=O)O)C(F)F,CC(C)[N]C(C(=O)O)C(F)F + [H],412.7

Proton affinity

substituent,molecule,product,proton affinity (kJ/mol)
chloro,C=C(C)NC(Cl)C(=O)O,C=C(C)[NH2+]C(Cl)C(=O)O,858.0
H,C=C(C)NCC(=O)O,C=C(C)[NH2+]CC(=O)O,893.2
acetyl,C=C(C)NC(C(C)=O)C(=O)O,C=C(C)[NH2+]C(C(C)=O)C(=O)O,906.4
tert-butyl,C=C(C)NC(C(=O)O)C(C)(C)C,C=C(C)[NH2+]C(C(=O)O)C(C)(C)C,923.4
allyl,C=CCC(NC(=C)C)C(=O)O,C=CCC([NH2+]C(=C)C)C(=O)O,924.2
2-oxopropyl,C=C(C)NC(CC(C)=O)C(=O)O,C=C(C)[NH2+]C(CC(C)=O)C(=O)O,931.4